**Calculated conformers of CC(C)[C@@H]1NC[C@](S)(C=O)c2cnnnc21 (isolated molecules, atoms numbered as in the SMILES, hydrogens last, from a machine-learned potential, ±0.4 kJ/mol)**

| conformer | shape | relative energy (kJ/mol) |
| --- | --- | --- |
| 1 | C1-C2-C4-N5 64°; C6-C7-S8-H28 -59°; C6-C7-C9-O10 6° | 0.0 |
| 2 | C1-C2-C4-N5 -154°; C6-C7-S8-H28 -58°; C6-C7-C9-O10 7° | 5.5 |
| 3 | C1-C2-C4-N5 62°; C6-C7-S8-H28 -53°; C6-C7-C9-O10 -118° | 8.2 |
| 4 | C1-C2-C4-N5 -64°; C6-C7-S8-H28 -63°; C6-C7-C9-O10 12° | 12.8 |
| 5 | C1-C2-C4-N5 -51°; C6-C7-S8-H28 -59°; C6-C7-C9-O10 -117° | 15.6 |